# Computed bond lengths and angles (gas phase, atoms numbered as in the SMILES, hydrogens last)

## O=C(CCn1cnnn1)N[C@@H]1CC[C@@H]2C[C@H]([N+](=O)[O-])[C@@H]2NC1

bond: length (Å)
O1=C2: 1.223
C2-C3: 1.519
C3-C4: 1.518
C4-N5: 1.451
N5:C6: 1.340
C6:N7: 1.313
N7:N8: 1.359
N8:N9: 1.291
C2-N10: 1.349
N10-C11: 1.460
C11-C12: 1.529
C12-C13: 1.526
C13-C14: 1.523
C14-C15: 1.547
C15-C16: 1.529
C16-N17: 1.490
N17=O18: 1.219
N17-O19: 1.226
C16-C20: 1.550
C20-N21: 1.445
N21-C22: 1.457
N9:N5: 1.345
C22-C11: 1.531
C20-C14: 1.566

angle: value (degrees)
O1-C2-C3: 121.5
O1-C2-N10: 122.8
C3-C2-N10: 115.7
C2-C3-C4: 110.4
C3-C4-N5: 111.1
C4-N5-C6: 130.9
C4-N5-N9: 121.0
C6-N5-N9: 108.0
N5-C6-N7: 109.0
C6-N7-N8: 105.5
N7-N8-N9: 111.0
N8-N9-N5: 106.6
C2-N10-C11: 122.2
N10-C11-C12: 110.2

## OC[C@@H](NC[C@@H]1CCCOC1)[C@@H](O)Oc1[nH]c(F)nc1Cl

bond: length (Å)
O1-C2: 1.420
C2-C3: 1.519
C3-N4: 1.457
N4-C5: 1.465
C5-C6: 1.527
C6-C7: 1.531
C7-C8: 1.527
C8-C9: 1.519
C9-O10: 1.418
O10-C11: 1.416
C3-C12: 1.522
C12-O13: 1.390
C12-O14: 1.436
O14-C15: 1.343
C15:N16: 1.389
N16:C17: 1.350
C17-F18: 1.315
C17:N19: 1.290
N19:C20: 1.382
C20-Cl21: 1.705
C11-C6: 1.524
C20:C15: 1.359

angle: value (degrees)
O1-C2-C3: 107.3
C2-C3-N4: 114.0
C2-C3-C12: 111.6
N4-C3-C12: 108.0
C3-N4-C5: 114.5
N4-C5-C6: 112.0
C5-C6-C7: 112.9
C5-C6-C11: 110.2
C7-C6-C11: 108.9
C6-C7-C8: 111.2
C7-C8-C9: 110.3
C8-C9-O10: 111.3
C9-O10-C11: 110.8
O10-C11-C6: 111.7

## OC[C@@H](NC[C@@H]1CCCOC1)[C@H](O)Oc1[nH]c(F)nc1Cl

bond: length (Å)
O1-C2: 1.412
C2-C3: 1.524
C3-N4: 1.459
N4-C5: 1.465
C5-C6: 1.519
C6-C7: 1.528
C7-C8: 1.525
C8-C9: 1.518
C9-O10: 1.416
O10-C11: 1.413
C3-C12: 1.529
C12-O13: 1.389
C12-O14: 1.435
O14-C15: 1.346
C15:N16: 1.389
N16:C17: 1.349
C17-F18: 1.315
C17:N19: 1.290
N19:C20: 1.382
C20-Cl21: 1.704
C11-C6: 1.524
C20:C15: 1.360

angle: value (degrees)
O1-C2-C3: 112.5
C2-C3-N4: 109.2
C2-C3-C12: 109.6
N4-C3-C12: 108.7
C3-N4-C5: 114.7
N4-C5-C6: 111.3
C5-C6-C7: 112.8
C5-C6-C11: 109.8
C7-C6-C11: 109.1
C6-C7-C8: 110.5
C7-C8-C9: 110.1
C8-C9-O10: 111.3
C9-O10-C11: 111.3
O10-C11-C6: 112.1

## OC[C@@H](NC[C@H]1CCCOC1)[C@H](O)Oc1[nH]c(F)nc1Cl

bond: length (Å)
O1-C2: 1.412
C2-C3: 1.522
C3-N4: 1.460
N4-C5: 1.464
C5-C6: 1.524
C6-C7: 1.532
C7-C8: 1.528
C8-C9: 1.517
C9-O10: 1.427
O10-C11: 1.425
C3-C12: 1.528
C12-O13: 1.387
C12-O14: 1.447
O14-C15: 1.343
C15:N16: 1.382
N16:C17: 1.347
C17-F18: 1.317
C17:N19: 1.292
N19:C20: 1.380
C20-Cl21: 1.711
C11-C6: 1.525
C20:C15: 1.362

angle: value (degrees)
O1-C2-C3: 109.8
C2-C3-N4: 109.4
C2-C3-C12: 111.8
N4-C3-C12: 116.0
C3-N4-C5: 116.5
N4-C5-C6: 110.7
C5-C6-C7: 111.4
C5-C6-C11: 112.4
C7-C6-C11: 108.2
C6-C7-C8: 111.4
C7-C8-C9: 110.1
C8-C9-O10: 111.3
C9-O10-C11: 111.6
O10-C11-C6: 112.0

## CS(=O)(=O)c1cccc(CC=O)c1

bond: length (Å)
C1-S2: 1.767
S2=O3: 1.433
S2=O4: 1.433
S2-C5: 1.766
C5:C6: 1.391
C6:C7: 1.388
C7:C8: 1.392
C8:C9: 1.393
C9-C10: 1.498
C10-C11: 1.513
C11=O12: 1.205
C9:C13: 1.393
C13:C5: 1.388

angle: value (degrees)
C1-S2-O3: 107.7
C1-S2-O4: 108.0
C1-S2-C5: 102.8
O3-S2-O4: 120.7
O3-S2-C5: 108.2
O4-S2-C5: 108.1
S2-C5-C6: 119.5
S2-C5-C13: 118.8
C6-C5-C13: 121.7
C5-C6-C7: 118.6
C6-C7-C8: 120.1
C7-C8-C9: 121.1
C8-C9-C10: 121.1
C8-C9-C13: 118.9

## C=CC/C=N/C[C@@H]1CO1

bond: length (Å)
C1=C2: 1.333
C2-C3: 1.505
C3-C4: 1.493
C4=N5: 1.269
N5-C6: 1.450
C6-C7: 1.507
C7-C8: 1.460
C8-O9: 1.436
O9-C7: 1.428

angle: value (degrees)
C1-C2-C3: 125.0
C2-C3-C4: 112.6
C3-C4-N5: 121.8
C4-N5-C6: 116.1
N5-C6-C7: 111.3
C6-C7-C8: 122.6
C6-C7-O9: 115.9
C8-C7-O9: 59.7
C7-C8-O9: 59.1
C8-O9-C7: 61.3